Bond lengths and angles, computed (isolated molecules, atoms numbered as in the SMILES, hydrogens last)

C#C/C=C/C=C\C=C\C(F)F

bond: length (Å)
C1#C2: 1.208
C2-C3: 1.420
C3=C4: 1.349
C4-C5: 1.444
C5=C6: 1.351
C6-C7: 1.448
C7=C8: 1.339
C8-C9: 1.483
C9-F10: 1.362
C9-F11: 1.362

angle: value (degrees)
C1-C2-C3: 178.4
C2-C3-C4: 123.5
C3-C4-C5: 122.0
C4-C5-C6: 126.2
C5-C6-C7: 125.8
C6-C7-C8: 122.9
C7-C8-C9: 121.9
C8-C9-F10: 110.3
C8-C9-F11: 110.4
F10-C9-F11: 106.2

CCc1nc(S(=O)(=O)NCCCc2ccc3ccccc3c2)ns1

bond: length (Å)
C1-C2: 1.522
C2-C3: 1.492
C3:N4: 1.312
N4:C5: 1.362
C5-S6: 1.787
S6=O7: 1.422
S6=O8: 1.420
S6-N9: 1.618
N9-C10: 1.464
C10-C11: 1.524
C11-C12: 1.521
C12-C13: 1.508
C13:C14: 1.422
C14:C15: 1.369
C15:C16: 1.419
C16:C17: 1.416
C17:C18: 1.372
C18:C19: 1.412
C19:C20: 1.372
C20:C21: 1.417
C21:C22: 1.419
C5:N23: 1.308
N23:S24: 1.649
S24:C3: 1.718
C22:C13: 1.372
C21:C16: 1.417

angle: value (degrees)
C1-C2-C3: 113.8
C2-C3-N4: 124.6
C2-C3-S24: 124.4
N4-C3-S24: 111.1
C3-N4-C5: 108.2
N4-C5-S6: 118.3
N4-C5-N23: 121.0
S6-C5-N23: 120.7
C5-S6-O7: 105.4
C5-S6-O8: 107.2
C5-S6-N9: 105.5
O7-S6-O8: 123.1
O7-S6-N9: 106.8
O8-S6-N9: 107.6

C=C[C@H](N)S/C=C/c1ccc(C(F)(F)F)cc1

bond: length (Å)
C1=C2: 1.332
C2-C3: 1.497
C3-N4: 1.436
C3-S5: 1.859
S5-C6: 1.742
C6=C7: 1.342
C7-C8: 1.464
C8:C9: 1.398
C9:C10: 1.389
C10:C11: 1.388
C11-C12: 1.498
C12-F13: 1.342
C12-F14: 1.339
C12-F15: 1.336
C11:C16: 1.394
C16:C17: 1.384
C17:C8: 1.402

angle: value (degrees)
C1-C2-C3: 124.7
C2-C3-N4: 112.8
C2-C3-S5: 108.9
N4-C3-S5: 115.0
C3-S5-C6: 99.3
S5-C6-C7: 122.9
C6-C7-C8: 125.0
C7-C8-C9: 118.9
C7-C8-C17: 122.9
C9-C8-C17: 118.2
C8-C9-C10: 121.2
C9-C10-C11: 119.6
C10-C11-C12: 120.6
C10-C11-C16: 120.1

Nc1cccc(/N=C\[C@]2(OC(F)(F)F)CSCS2)c1

bond: length (Å)
N1-C2: 1.393
C2:C3: 1.397
C3:C4: 1.389
C4:C5: 1.389
C5:C6: 1.394
C6-N7: 1.414
N7=C8: 1.267
C8-C9: 1.534
C9-O10: 1.449
O10-C11: 1.345
C11-F12: 1.334
C11-F13: 1.326
C11-F14: 1.332
C9-C15: 1.524
C15-S16: 1.816
S16-C17: 1.817
C17-S18: 1.794
C6:C19: 1.390
C19:C2: 1.396
S18-C9: 1.808

angle: value (degrees)
N1-C2-C3: 120.6
N1-C2-C19: 120.0
C3-C2-C19: 119.3
C2-C3-C4: 119.9
C3-C4-C5: 121.1
C4-C5-C6: 118.7
C5-C6-N7: 118.6
C5-C6-C19: 120.7
N7-C6-C19: 120.6
C6-N7-C8: 122.8
N7-C8-C9: 128.5
C8-C9-O10: 112.0
C8-C9-C15: 113.9
C8-C9-S18: 106.1

Nc1ccc(C(=O)CCC(=O)C2CCC2)cc1

bond: length (Å)
N1-C2: 1.387
C2:C3: 1.401
C3:C4: 1.381
C4:C5: 1.398
C5-C6: 1.482
C6=O7: 1.218
C6-C8: 1.517
C8-C9: 1.514
C9-C10: 1.516
C10=O11: 1.213
C10-C12: 1.500
C12-C13: 1.558
C13-C14: 1.544
C14-C15: 1.545
C5:C16: 1.396
C16:C17: 1.386
C17:C2: 1.397
C15-C12: 1.537

angle: value (degrees)
N1-C2-C3: 120.4
N1-C2-C17: 120.6
C3-C2-C17: 118.9
C2-C3-C4: 120.4
C3-C4-C5: 121.0
C4-C5-C6: 118.8
C4-C5-C16: 118.5
C6-C5-C16: 122.7
C5-C6-O7: 121.1
C5-C6-C8: 118.6
O7-C6-C8: 120.3
C6-C8-C9: 111.2
C8-C9-C10: 112.0
C9-C10-O11: 121.4